Distorted molecules: computed positions (Å) and forces (kJ/mol/Å, ±0.9); atoms in the order of the SMILES, hydrogens last

CC#CCOC(=S)CC(C)C

Energy above the relaxed shape: 744.7 kJ/mol

atom x y z Fx Fy Fz
C1 -3.696 -2.512 -2.406 -511.0 537.1 -234.2
C2 -2.462 -1.945 -2.286 1373.5 553.1 98.7
C3 -1.102 -1.391 -2.322 -1691.5 -632.6 -30.9
C4 0.095 -0.881 -2.079 210.0 -348.7 540.4
O5 0.343 -0.825 -0.501 112.5 158.2 -339.7
C6 1.652 -0.201 -0.269 -789.7 -285.7 341.0
S7 2.669 -0.091 -1.378 410.2 117.9 -284.3
C8 1.485 -0.032 1.224 140.6 118.4 -16.4
C9 1.426 1.522 1.555 232.2 -321.7 376.8
C10 1.554 1.620 3.152 456.2 212.9 -401.7
C11 0.161 2.061 1.246 -488.1 -519.6 -595.1
H12 -3.792 -3.463 -2.639 -24.7 -460.0 -4.9
H13 -4.042 -2.069 -3.479 44.0 -67.6 169.7
H14 -4.595 -2.032 -1.811 195.9 -119.9 -48.0
H15 0.173 -0.049 -2.574 157.5 477.0 -203.9
H16 0.649 -1.723 -2.376 213.4 -32.8 -69.5
H17 0.707 -0.676 1.773 94.3 111.6 -138.8
H18 2.467 -0.421 1.403 77.0 2.2 170.1
H19 2.296 1.976 1.094 -15.5 31.0 -20.3
H20 2.601 1.371 3.414 -76.1 -36.8 28.1
H21 1.516 2.689 3.209 -77.0 48.6 125.8
H22 0.834 1.011 3.472 -265.9 -174.4 207.3
H23 -0.134 3.000 1.282 -56.4 440.8 112.7
H24 -0.866 1.379 1.436 284.6 144.2 35.8
H25 0.092 1.901 0.054 -5.9 46.6 181.2

C=C[C@H](C[C@H](C=C)C(F)(F)F)C1CCC1

Energy above the relaxed shape: 262.0 kJ/mol

atom x y z Fx Fy Fz
C1 0.246 0.115 3.476 -581.1 -115.6 -327.9
C2 -0.702 -0.051 2.402 1339.8 215.2 -3.0
C3 -0.175 -0.002 0.912 -91.7 17.3 188.6
C4 -0.913 1.153 0.204 111.2 -9.5 216.4
C5 -0.268 1.416 -1.138 -58.5 316.0 72.9
C6 1.112 2.016 -0.984 27.0 101.2 56.0
C7 2.180 1.541 -1.603 142.6 -125.3 -170.0
C8 -1.156 2.504 -1.758 -85.1 -24.9 -372.3
F9 -0.696 2.809 -3.026 35.1 1.3 92.1
F10 -1.303 3.680 -1.150 22.0 -87.8 46.7
F11 -2.416 2.029 -2.079 82.6 22.4 128.0
C12 -0.486 -1.337 0.320 -203.5 -132.2 12.2
C13 0.207 -2.596 0.892 -238.5 -221.4 302.0
C14 0.274 -3.265 -0.495 6.3 290.1 81.5
C15 0.094 -1.805 -0.982 167.4 153.4 -402.5
H16 1.245 0.129 3.319 276.5 34.5 -59.9
H17 -0.122 -0.014 4.456 -21.7 11.9 98.8
H18 -1.594 -0.191 2.560 -896.0 -130.8 157.4
H19 0.931 0.133 0.886 -72.4 16.9 21.0
H20 -1.970 0.949 0.180 -40.2 -40.0 -51.4
H21 -0.877 2.032 0.938 38.1 -70.2 -137.6
H22 -0.215 0.596 -1.824 -33.3 -45.0 -20.4
H23 1.255 2.949 -0.376 -48.0 -109.0 -30.4
H24 2.078 0.690 -2.372 17.0 117.9 139.4
H25 3.231 1.944 -1.501 -149.1 -29.2 -1.6
H26 -1.659 -1.484 0.304 206.1 13.6 9.8
H27 -0.481 -3.226 1.693 186.0 154.9 -158.1
H28 1.182 -2.392 1.347 -18.2 0.9 -16.3
H29 -0.608 -3.761 -0.744 -114.7 -122.7 -14.3
H30 1.163 -3.778 -0.718 86.0 -65.4 -50.6
H31 -0.484 -1.608 -1.965 67.4 -42.6 141.9
H32 1.128 -1.282 -1.179 -159.4 -96.0 51.3